Computed reaction enthalpies from bond strengths (gas phase, 298.15 K, bond dissociation enthalpies in kJ/mol, machine-learned potential, ±2 kJ/mol)

CN(C)CC(N)CO + ammonia (N) → hydrazine (NN) + CN(C)CCCO; broken N-C in CN(C)CC(N)CO 366, N-H in ammonia (N) 449; formed N-N in hydrazine (NN) 274, C-H in CN(C)CCCO 418; ΔH 815 - 692 = 123 kJ/mol